# Conformers (computed, gas phase, atoms numbered as in the SMILES, hydrogens last, ±0.4 kJ/mol)

## NC(=O)C(=O)c1nnc(C[C@@H](Cl)C(=O)O)cc1Cl

conformer  shape                                                                                             ΔE (kJ/mol)
1          H19-N1-C2-O3 -177°; N1-C2-C4-O5 -4°; C2-C4-C6-N7 109°; N8-C9-C10-C11 -72°; C9-C10-C11-Cl12 175°   0.0
2          H19-N1-C2-O3 3°; N1-C2-C4-O5 5°; C2-C4-C6-N7 -111°; N8-C9-C10-C11 -67°; C9-C10-C11-Cl12 175°      0.1
3          H19-N1-C2-O3 3°; N1-C2-C4-O5 14°; C2-C4-C6-N7 72°; N8-C9-C10-C11 -67°; C9-C10-C11-Cl12 176°       1.8
4          H19-N1-C2-O3 -4°; N1-C2-C4-O5 -5°; C2-C4-C6-N7 112°; N8-C9-C10-C11 71°; C9-C10-C11-Cl12 64°       2.8
5          H19-N1-C2-O3 -171°; N1-C2-C4-O5 -20°; C2-C4-C6-N7 -59°; N8-C9-C10-C11 -39°; C9-C10-C11-Cl12 180°  3.2

## Cc1ccc(N)c(C(=O)Oc2ncc(O)nc2CN)c1Br

conformer  shape                                                                                                                                 ΔE (kJ/mol)
1          C4-C5-N6-H27 18°; C5-C7-C8-O9 46°; C7-C8-O10-C11 -180°; C8-O10-C11-N12 90°; C13-C14-O15-H30 -179°; hydrogen bond N6-H···O9 2.10 Å     0.0
2          C4-C5-N6-H27 18°; C5-C7-C8-O9 45°; C7-C8-O10-C11 -180°; C8-O10-C11-N12 92°; C13-C14-O15-H30 -180°; hydrogen bond N6-H···O9 2.08 Å     1.0
3          C4-C5-N6-H27 -158°; C5-C7-C8-O9 73°; C7-C8-O10-C11 -179°; C8-O10-C11-N12 79°; C13-C14-O15-H30 -180°; hydrogen bond N6-H···N19 2.14 Å  2.0
4          C4-C5-N6-H27 -29°; C5-C7-C8-O9 -121°; C7-C8-O10-C11 -165°; C8-O10-C11-N12 95°; C13-C14-O15-H30 -179°                                  4.5
5          C4-C5-N6-H27 19°; C5-C7-C8-O9 -114°; C7-C8-O10-C11 -167°; C8-O10-C11-N12 96°; C13-C14-O15-H30 -178°                                   5.6

## CN(CP(C)C)C(=O)Cc1ccccc1

conformer  shape                                                                                         ΔE (kJ/mol)
1          C1-N2-C3-P4 -76°; N2-C3-P4-C5 -72°; C1-N2-C7-O8 -180°; N2-C7-C9-C10 81°; C7-C9-C10-C11 47°    0.0
2          C1-N2-C3-P4 69°; N2-C3-P4-C5 174°; C1-N2-C7-O8 -173°; N2-C7-C9-C10 -78°; C7-C9-C10-C11 125°   1.4
3          C1-N2-C3-P4 -81°; N2-C3-P4-C5 -77°; C1-N2-C7-O8 -176°; N2-C7-C9-C10 -73°; C7-C9-C10-C11 132°  1.8
4          C1-N2-C3-P4 75°; N2-C3-P4-C5 180°; C1-N2-C7-O8 -3°; N2-C7-C9-C10 -81°; C7-C9-C10-C11 -44°     5.2
5          C1-N2-C3-P4 105°; N2-C3-P4-C5 -171°; C1-N2-C7-O8 -3°; N2-C7-C9-C10 -83°; C7-C9-C10-C11 136°   5.7

## COC(=O)[C@@H]1CCC[C@H](B(O)O)CC1

conformer  shape                                                                                            ΔE (kJ/mol)
1          C1-O2-C3-O4 1°; O2-C3-C5-C6 -149°; C8-C9-B10-O11 0°; C9-B10-O11-H26 -1°; C9-B10-O12-H27 -179°    0.0
2          C1-O2-C3-O4 0°; O2-C3-C5-C6 76°; C8-C9-B10-O11 -179°; C9-B10-O11-H26 -179°; C9-B10-O12-H27 -1°   4.2
3          C1-O2-C3-O4 0°; O2-C3-C5-C6 54°; C8-C9-B10-O11 -31°; C9-B10-O11-H26 -177°; C9-B10-O12-H27 -4°    6.2
4          C1-O2-C3-O4 1°; O2-C3-C5-C6 -145°; C8-C9-B10-O11 70°; C9-B10-O11-H26 2°; C9-B10-O12-H27 -2°      9.4
5          C1-O2-C3-O4 1°; O2-C3-C5-C6 -161°; C8-C9-B10-O11 73°; C9-B10-O11-H26 -178°; C9-B10-O12-H27 178°  13.9